**Computed vibrations (isolated molecules, harmonic)**

**C1C[C@H]2CC[C@H]3CC[C@@H]3[C@@H]2O1, C10H16O**

Harmonic vibrations (cm^-1): 83, 114, 179, 194, 232, 298, 329, 395, 429, 452, 530, 634, 675, 714, 767, 813, 840, 858, 884, 915, 926, 947, 954, 963, 990, 1021, 1038, 1054, 1107, 1119, 1141, 1149, 1160, 1186, 1202, 1216, 1231, 1236, 1243, 1251, 1271, 1286, 1295, 1298, 1313, 1330, 1337, 1371, 1381, 1409, 1418, 1431, 1434, 1490, 1493, 1504, 1511, 1513, 1530, 2933, 3011, 3024, 3032, 3040, 3042, 3049, 3057, 3060, 3074, 3077, 3095, 3097, 3117, 3122, 3138
Zero-point energy: 646.3 kJ/mol
Entropy at 298.15 K (vibrations below 60 cm^-1 counted as 60): 393.3 J/(mol K)
Rotational constants (GHz): 1.927, 0.966, 0.698

**CC(=O)[C@H]1C(=O)OC[C@H]1S, C6H8O3S**

Harmonic vibrations (cm^-1): 64, 94, 154, 170, 182, 202, 230, 329, 350, 370, 467, 490, 550, 636, 683, 704, 808, 853, 865, 934, 966, 1007, 1050, 1061, 1086, 1129, 1184, 1194, 1217, 1247, 1313, 1317, 1362, 1401, 1402, 1474, 1484, 1522, 1769, 1839, 2714, 3041, 3067, 3091, 3113, 3116, 3161, 3171
Zero-point energy: 356.7 kJ/mol
Entropy at 298.15 K (vibrations below 60 cm^-1 counted as 60): 411.3 J/(mol K)
Rotational constants (GHz): 1.536, 1.072, 0.749

**CC(=O)[C@H]1C(=O)OC[C@@H]1S, C6H8O3S**

Harmonic vibrations (cm^-1): 49, 68, 128, 142, 178, 213, 226, 246, 356, 366, 445, 495, 572, 599, 630, 710, 841, 848, 880, 941, 971, 984, 1058, 1072, 1118, 1140, 1179, 1192, 1223, 1242, 1287, 1304, 1369, 1401, 1406, 1476, 1484, 1529, 1772, 1843, 2710, 3038, 3046, 3055, 3105, 3121, 3153, 3171
Zero-point energy: 355.2 kJ/mol
Entropy at 298.15 K (vibrations below 60 cm^-1 counted as 60): 420.4 J/(mol K)
Rotational constants (GHz): 1.420, 1.076, 0.676

**O=C(/C=C\C1CCC1)OCB(O)O, C8H13BO4**

Harmonic vibrations (cm^-1): 10, 27, 54, 64, 107, 149, 183, 187, 236, 275, 284, 348, 391, 429, 444, 533, 608, 618, 667, 711, 729, 777, 784, 795, 815, 843, 884, 913, 940, 945, 960, 988, 1009, 1017, 1044, 1047, 1110, 1118, 1147, 1205, 1232, 1248, 1253, 1258, 1269, 1280, 1283, 1288, 1332, 1351, 1424, 1454, 1468, 1478, 1484, 1492, 1517, 1686, 1733, 3051, 3052, 3060, 3072, 3107, 3120, 3126, 3135, 3140, 3145, 3206, 3702, 3848
Zero-point energy: 560.4 kJ/mol
Entropy at 298.15 K (vibrations below 60 cm^-1 counted as 60): 482.9 J/(mol K)
Rotational constants (GHz): 1.952, 0.324, 0.301

**N#Cc1cccc2c(CCc3nc(CO)n[nH]3)nnnc12, C13H11N7O**

Harmonic vibrations (cm^-1): 12, 33, 39, 58, 81, 108, 125, 151, 162, 178, 192, 206, 244, 310, 340, 371, 383, 388, 434, 452, 457, 480, 513, 522, 560, 600, 604, 626, 644, 654, 680, 722, 761, 787, 792, 830, 843, 873, 881, 928, 948, 965, 981, 1008, 1015, 1025, 1055, 1084, 1085, 1087, 1156, 1163, 1193, 1197, 1226, 1242, 1265, 1270, 1278, 1312, 1348, 1352, 1374, 1402, 1404, 1414, 1430, 1463, 1476, 1481, 1493, 1511, 1518, 1560, 1571, 1592, 1634, 1646, 2288, 3015, 3035, 3073, 3086, 3123, 3136, 3201, 3212, 3220, 3636, 3803
Zero-point energy: 628.5 kJ/mol
Entropy at 298.15 K (vibrations below 60 cm^-1 counted as 60): 565.0 J/(mol K)
Rotational constants (GHz): 0.673, 0.145, 0.139

**CO[C@]12CCC[C@H](/N=C\c3cncnc3C)[C@H]1CCC2, C16H23N3O**

Harmonic vibrations (cm^-1): 22, 27, 44, 66, 73, 84, 108, 121, 147, 159, 221, 228, 233, 259, 290, 310, 328, 360, 373, 385, 408, 442, 457, 484, 512, 515, 566, 585, 597, 606, 684, 705, 758, 764, 812, 829, 846, 862, 870, 886, 898, 915, 921, 946, 962, 965, 995, 1002, 1014, 1036, 1045, 1059, 1063, 1073, 1094, 1114, 1136, 1145, 1159, 1166, 1183, 1190, 1193, 1214, 1220, 1233, 1251, 1253, 1264, 1284, 1293, 1302, 1308, 1321, 1332, 1338, 1349, 1369, 1380, 1385, 1391, 1406, 1410, 1413, 1432, 1473, 1473, 1485, 1488, 1490, 1492, 1494, 1498, 1504, 1509, 1516, 1524, 1592, 1622, 1682, 3005, 3009, 3024, 3031, 3031, 3044, 3050, 3064, 3068, 3070, 3075, 3076, 3079, 3086, 3091, 3095, 3108, 3113, 3125, 3131, 3161, 3164, 3192
Zero-point energy: 982.0 kJ/mol
Entropy at 298.15 K (vibrations below 60 cm^-1 counted as 60): 582.8 J/(mol K)
Rotational constants (GHz): 0.651, 0.217, 0.204